Relaxed molecules, calculated positions (Å). Atoms in the order of the SMILES, hydrogens last

# Cc1ccc([C@H](Br)CCl)cc1

Aromatic bonds: C2:C3, C2:C11, C3:C4, C4:C5, C5:C10, C10:C11

Angles: C1–C2–C3 121°, C1–C2–C11 121°, C3–C2–C11 118°, C2–C3–C4 121°, C3–C4–C5 120°, C4–C5–C6 120°, C4–C5–C10 119°, C6–C5–C10 121°, C5–C6–Br7 111°, C5–C6–C8 115°, Br7–C6–C8 106°, C6–C8–Cl9 109°, C5–C10–C11 120°, C2–C11–C10 121°

C6 [C@H]: H17, Br7, C8 anticlockwise seen from C5

atom x y z
C1 -2.63 -0.77 -2.12
C2 -1.43 -0.50 -1.26
C3 -0.22 -0.09 -1.81
C4 0.90 0.14 -1.01
C5 0.83 -0.04 0.36
C6 2.02 0.25 1.21
Br7 2.63 -1.38 2.14
C8 1.80 1.29 2.29
Cl9 1.46 2.87 1.53
C10 -0.38 -0.45 0.93
C11 -1.49 -0.68 0.13
H12 -3.55 -0.48 -1.62
H13 -2.70 -1.84 -2.35
H14 -2.56 -0.23 -3.06
H15 -0.15 0.06 -2.88
H16 1.82 0.47 -1.46
H17 2.87 0.53 0.59
H18 2.69 1.41 2.90
H19 0.96 1.03 2.92
H20 -0.45 -0.62 2.00
H21 -2.42 -0.99 0.58

# C=C[C@H](O/C=C/C=O)[Si](C)(C)C

Double bonds: C1=C2, C5=C6, C7=O8

Angles: C1–C2–C3 126°, C2–C3–O4 113°, C2–C3–Si9 112°, O4–C3–Si9 105°, C3–O4–C5 117°, O4–C5–C6 129°, C5–C6–C7 118°, C6–C7–O8 124°, C3–Si9–C10 107°, C3–Si9–C11 108°, C3–Si9–C12 108°, C10–Si9–C11 111°, C10–Si9–C12 111°, C11–Si9–C12 112°

C3 [C@H]: H16, O4, Si9 anticlockwise seen from C2
C5=C6 E: O4 and C7 on opposite sides

atom x y z
C1 1.04 1.94 1.37
C2 0.27 1.64 0.32
C3 -0.25 0.28 -0.02
O4 -0.10 -0.66 1.06
C5 -0.98 -0.59 2.06
C6 -1.98 0.29 2.25
C7 -2.82 0.12 3.43
O8 -3.75 0.85 3.72
Si9 0.69 -0.50 -1.50
C10 -0.16 -2.11 -1.90
C11 2.45 -0.78 -0.97
C12 0.58 0.69 -2.93
H13 1.31 1.18 2.09
H14 1.39 2.94 1.53
H15 0.01 2.41 -0.39
H16 -1.31 0.35 -0.28
H17 -0.81 -1.39 2.78
H18 -2.18 1.12 1.59
H19 -2.56 -0.74 4.07
H20 -0.14 -2.78 -1.04
H21 0.35 -2.61 -2.73
H22 -1.19 -1.95 -2.20
H23 2.93 0.16 -0.71
H24 3.03 -1.23 -1.78
H25 2.50 -1.44 -0.11
H26 1.04 0.26 -3.82
H27 1.10 1.63 -2.71
H28 -0.46 0.93 -3.18

# O=CC/N=C\C(=O)O

Double bonds: O1=C2, N4=C5, C6=O7

Angles: O1–C2–C3 125°, C2–C3–N4 113°, C3–N4–C5 121°, N4–C5–C6 126°, C5–C6–O7 127°, C5–C6–O8 110°, O7–C6–O8 123°

N4=C5 Z: C3 and C6 on the same side

atom x y z
O1 -0.08 -1.90 -0.37
C2 1.01 -1.52 -0.04
C3 1.51 -0.10 -0.20
N4 0.71 0.69 -1.10
C5 -0.50 0.97 -0.82
C6 -1.21 0.67 0.47
O7 -0.70 0.42 1.53
O8 -2.54 0.75 0.29
H9 1.74 -2.20 0.43
H10 1.55 0.32 0.81
H11 2.53 -0.15 -0.59
H12 -1.08 1.51 -1.55
H13 -2.95 0.54 1.14